**Calculated enthalpies of isomers (gas phase, 298.15 K, ±3 kJ/mol)**

C13H19ClN2O3

isomer: relative enthalpy (kJ/mol)
O=C(O)c1cccn1CCCCO[C@@]1(Cl)CCCN1: 0
COC(=O)c1c(OC)[nH]c(C[C@@H]2CCCCN2)c1Cl: 78
CO[C@@H]1N[C@@H](COC2(Cl)CCCC2)Cc2conc21: 218

C11H12BrNO2

C=C[C@@H](Br)CCc1ccc([N+](=O)[O-])cc1: 0
C=CCC[C@@H](Br)c1ccc([N+](=O)[O-])cc1: 6

C8H12F3NOSi

C[Si](C)(C)n1ccc(OC(F)(F)F)c1: 0
C[Si](C)(C)c1ccc(OC(F)(F)F)[nH]1: 51